Conformers (calculated, gas phase, atoms numbered as in the SMILES, hydrogens last, ±0.1 kcal/mol)

**CN[C@]1(S[C@@H]2CNC[C@@H]2C(=O)OC)Cc2cncnc2C1**

conformer,shape,relative energy (kcal/mol)
1,C1-N2-C3-S4 70°; N2-C3-S4-C5 55°; C3-S4-C5-C6 -106°; C8-C9-C10-O11 6°; C9-C10-O12-C13 180°,0.00
2,C1-N2-C3-S4 -50°; N2-C3-S4-C5 -52°; C3-S4-C5-C6 -82°; C8-C9-C10-O11 -39°; C9-C10-O12-C13 175°,0.75
3,C1-N2-C3-S4 71°; N2-C3-S4-C5 53°; C3-S4-C5-C6 -114°; C8-C9-C10-O11 -6°; C9-C10-O12-C13 177°,1.40
4,C1-N2-C3-S4 77°; N2-C3-S4-C5 -175°; C3-S4-C5-C6 -154°; C8-C9-C10-O11 134°; C9-C10-O12-C13 -174°,1.63
5,C1-N2-C3-S4 72°; N2-C3-S4-C5 54°; C3-S4-C5-C6 -114°; C8-C9-C10-O11 -173°; C9-C10-O12-C13 -179°,2.05

**CC[C@H]1NC(=O)[C@H]1[S@](C)=O**

conformer,shape,relative energy (kcal/mol)
1,C1-C2-C3-N4 69°; C5-C7-S8-C9 -73°,0.00
2,C1-C2-C3-N4 176°; C5-C7-S8-C9 -72°,0.04
3,C1-C2-C3-N4 -33°; C5-C7-S8-C9 -72°,2.24

**CC[C@H]1NC(=O)[C@H]1[S@@](C)=O**

conformer,shape,relative energy (kcal/mol)
1,C1-C2-C3-N4 70°; C5-C7-S8-C9 -71°,0.00
2,C1-C2-C3-N4 -178°; C5-C7-S8-C9 -69°,0.06
3,C1-C2-C3-N4 -15°; C5-C7-S8-C9 -69°,3.01
4,C1-C2-C3-N4 172°; C5-C7-S8-C9 33°,3.07